# Geometry, calculated (gas phase, Å, at the energy minimum)

26
C8H11N3O3S
H -3.211 1.539 -1.717
O 1.262 2.084 0.252
H -0.603 0.854 3.807
H 1.390 -1.667 -0.892
C -2.282 0.996 -1.818
O 2.889 0.652 0.268
C -1.866 0.557 -3.062
H 1.059 -1.397 2.571
H 0.310 -0.354 4.719
O -0.051 -0.081 1.435
C -0.315 0.042 -0.897
C -1.494 0.739 -0.701
C 0.626 -0.251 0.251
H 1.557 0.307 2.676
C -0.226 -0.167 3.790
C 0.699 -0.369 2.617
H 1.022 -1.221 -4.263
H -1.069 -0.851 3.730
H -1.771 1.067 0.287
H -2.450 0.744 -3.951
N 0.105 -0.393 -2.088
H 2.206 -1.457 0.520
N 1.287 -1.479 0.098
S -0.123 -0.709 -4.724
N 1.706 0.953 0.238
C -0.658 -0.139 -3.147
SMILES: CCO[C@@](N)(c1cccc(S)n1)[N+](=O)[O-]

23
C10H9N3O
C 0.526 0.977 1.723
C 1.440 1.580 0.710
H 2.486 1.705 0.948
C 0.322 0.219 -1.759
C -1.705 -0.892 -2.438
H -2.854 -1.795 -0.864
H -0.500 1.322 1.721
O 0.590 1.113 4.084
N 0.990 0.203 0.578
C 1.033 0.589 3.080
H 1.007 2.311 0.040
C -1.964 -1.233 -1.108
N -3.355 -1.604 -4.305
C -2.618 -1.286 -3.470
H -0.362 0.097 -3.788
H 2.214 -0.832 2.218
H 2.365 -0.673 3.947
N 2.025 -0.332 3.068
C -1.084 -0.849 -0.111
C -0.558 -0.165 -2.759
C 0.062 -0.120 -0.432
H -1.277 -1.112 0.920
H 1.215 0.776 -2.003
SMILES: N#Cc1ccc(N2C[C@@H]2C(N)=O)cc1

27
C8H11BrN2O3S2
O 0.813 0.987 -1.118
H -1.136 1.352 -1.361
C 1.862 0.909 -0.283
H -0.366 -0.534 -2.838
H -0.857 -2.229 -3.000
H -4.178 -1.315 1.639
N 1.692 0.967 1.022
H -2.536 -1.436 2.327
S -0.533 -1.711 -0.743
H 3.238 0.723 -1.945
C 3.130 0.773 -0.870
N 4.220 0.706 -0.125
C 2.800 0.900 1.774
C 4.047 0.772 1.190
H -0.496 1.905 0.202
Br 5.581 0.683 2.282
S -2.699 -0.008 0.463
C -1.010 -1.312 -2.436
C -0.479 1.104 -0.532
O -2.840 1.152 1.297
C -0.938 -0.198 0.137
H -2.055 -1.022 -2.483
H -0.466 -0.290 1.115
H 2.680 0.949 2.846
C -3.121 -1.433 1.411
O -3.404 -0.068 -0.787
H -2.947 -2.325 0.819
SMILES: CS[C@@H](COc1cnc(Br)cn1)S(C)(=O)=O

17
C8H7NO
C -0.559 -0.081 0.050
C 1.241 1.478 -1.392
H -1.806 -0.475 1.759
H 1.941 2.081 -1.953
O -0.876 -2.237 1.174
H -2.362 -1.240 0.249
C 0.132 -2.124 1.970
C -0.430 -0.252 -1.328
H 0.562 0.390 -3.115
C 1.117 1.653 -0.019
C -1.493 -0.946 0.828
C 0.218 0.874 0.701
H 0.125 1.002 1.771
H -1.033 -0.996 -1.833
C 0.467 0.525 -2.048
H 1.719 2.391 0.491
N 1.036 -2.040 2.694
SMILES: N#COCc1ccccc1

38
C18H14F2N4
H 0.929 -3.228 -0.210
C 1.703 1.486 4.471
C -2.913 0.762 -3.359
H 1.300 -2.874 -1.892
H 2.491 -2.529 -0.629
H 2.006 2.524 4.358
C -1.506 -1.918 -0.480
F 0.547 1.462 5.195
H -3.954 0.779 -3.663
C 0.868 -1.107 -0.733
C -3.371 -1.069 -1.751
C 1.096 3.076 0.534
H 1.324 -2.293 1.768
C 1.502 -0.581 3.041
N 0.982 1.903 -0.154
H 1.667 -1.185 3.922
C -0.816 1.582 -3.513
F 2.635 0.838 5.222
H -0.156 2.308 -3.970
C 1.104 -0.494 0.630
H 1.381 -0.479 -1.462
C 1.303 -1.213 1.802
N -0.289 0.782 -2.618
C 1.511 0.799 3.159
C -1.118 -0.138 -2.036
C -2.878 -1.928 -0.803
C 1.118 0.894 0.772
C -2.490 -0.162 -2.376
C 1.429 -2.521 -0.870
H 0.764 1.770 -1.134
N 1.302 2.922 1.817
N -2.105 1.618 -3.937
H -3.536 -2.624 -0.303
H 1.022 4.028 0.036
H -1.147 -2.610 0.271
C 1.319 1.548 1.996
C -0.609 -1.061 -1.081
H -4.417 -1.069 -2.022
SMILES: C[C@@H](c1cccc2cncnc12)c1ccc(C(F)F)c2nc[nH]c12

12
C4H2FN3O2
N 0.634 -1.505 -0.948
H -1.886 0.853 0.676
C -0.676 -1.668 -0.922
H 2.141 -0.224 -0.329
O -0.156 2.418 1.416
C -1.164 0.192 0.220
C 0.192 0.472 0.262
O 1.887 1.851 0.942
N -1.611 -0.905 -0.385
F -1.115 -2.750 -1.520
N 0.679 1.674 0.925
C 1.077 -0.408 -0.339
SMILES: O=[N+]([O-])c1cnc(F)nc1